# Computed conformers of CS/C=C\c1nc(C=O)no1 (gas phase, atoms numbered as in the SMILES, hydrogens last, from a machine-learned potential, ±0.1 kcal/mol)

conformer: shape | ΔE (kcal/mol)
- 1: C1-S2-C3-C4 -179°; C3-C4-C5-N6 0°; N6-C7-C8-O9 0° | 0.00
- 2: C1-S2-C3-C4 180°; C3-C4-C5-N6 -180°; N6-C7-C8-O9 0° | 1.02
- 3: C1-S2-C3-C4 -180°; C3-C4-C5-N6 0°; N6-C7-C8-O9 -180° | 1.19
- 4: C1-S2-C3-C4 180°; C3-C4-C5-N6 -180°; N6-C7-C8-O9 180° | 2.10